Computed molecules in contact (isolated molecules, best geometry found, against the relaxed molecules far apart, from a machine-learned potential, ±0.1 kcal/mol)

pair: interaction energy (kcal/mol) | closest contact
- NC(=O)N1CC1 with dimethyl sulfide, CSC: -6.4 | H···S 2.54 Å
- [SiH3][C@@H]1CCN=N1 with uracil, O=c1cc[nH]c(=O)[nH]1: -10.6 | N···H 1.93 Å

21
NC(=O)N1CC1 and CSC, interaction energy -6.4 kcal/mol
N -1.2758 -0.8486 1.5367
C -1.8792 0.3366 1.2592
O -2.7145 0.8602 1.9650
N -1.4035 0.9107 0.0552
C -2.3660 1.6863 -0.7067
C -1.9265 0.3560 -1.1979
H -1.4347 -1.2282 2.4506
H -0.4451 -1.1122 1.0295
H -1.9683 2.5808 -1.1614
H -3.3547 1.7654 -0.2785
H -1.2067 0.2739 -1.9990
H -2.6279 -0.4624 -1.1081
C 2.9753 -1.8163 -0.5177
S 1.4498 -0.8701 -0.6377
C 2.0148 0.6731 0.0940
H 3.7647 -1.3398 -1.0950
H 2.7822 -2.8042 -0.9280
H 3.2867 -1.9152 0.5200
H 1.1483 1.3285 0.1356
H 2.3872 0.5036 1.1026
H 2.7939 1.1221 -0.5183